## Bond lengths and angles (calculated, gas phase, atoms numbered as in the SMILES, hydrogens last)

### C=C[C@@H](OC(=O)CCO)C(=C)C

| bond | length (Å) |
| --- | --- |
| C1=C2 | 1.330 |
| C2-C3 | 1.502 |
| C3-O4 | 1.442 |
| O4-C5 | 1.341 |
| C5=O6 | 1.208 |
| C5-C7 | 1.505 |
| C7-C8 | 1.518 |
| C8-O9 | 1.412 |
| C3-C10 | 1.507 |
| C10=C11 | 1.333 |
| C10-C12 | 1.497 |

| angle | value (degrees) |
| --- | --- |
| C1-C2-C3 | 125.5 |
| C2-C3-O4 | 110.6 |
| C2-C3-C10 | 111.8 |
| O4-C3-C10 | 107.2 |
| C3-O4-C5 | 116.4 |
| O4-C5-O6 | 124.0 |
| O4-C5-C7 | 111.3 |
| O6-C5-C7 | 124.7 |
| C5-C7-C8 | 111.6 |
| C7-C8-O9 | 112.1 |
| C3-C10-C11 | 119.5 |
| C3-C10-C12 | 117.0 |
| C11-C10-C12 | 123.4 |

### C=C[C@@H](N)N/C=C/COC

| bond | length (Å) |
| --- | --- |
| C1=C2 | 1.331 |
| C2-C3 | 1.502 |
| C3-N4 | 1.458 |
| C3-N5 | 1.449 |
| N5-C6 | 1.383 |
| C6=C7 | 1.342 |
| C7-C8 | 1.494 |
| C8-O9 | 1.421 |
| O9-C10 | 1.409 |

| angle | value (degrees) |
| --- | --- |
| C1-C2-C3 | 125.6 |
| C2-C3-N4 | 108.2 |
| C2-C3-N5 | 110.7 |
| N4-C3-N5 | 116.3 |
| C3-N5-C6 | 120.0 |
| N5-C6-C7 | 127.7 |
| C6-C7-C8 | 121.7 |
| C7-C8-O9 | 113.6 |
| C8-O9-C10 | 112.4 |

### C#C[C@@H]1C(=O)NC(=O)[C@@H]1c1ccc(F)cc1

| bond | length (Å) |
| --- | --- |
| C1#C2 | 1.203 |
| C2-C3 | 1.453 |
| C3-C4 | 1.534 |
| C4=O5 | 1.199 |
| C4-N6 | 1.384 |
| N6-C7 | 1.386 |
| C7=O8 | 1.202 |
| C7-C9 | 1.527 |
| C9-C10 | 1.509 |
| C10:C11 | 1.395 |
| C11:C12 | 1.388 |
| C12:C13 | 1.384 |
| C13-F14 | 1.342 |
| C13:C15 | 1.381 |
| C15:C16 | 1.391 |
| C9-C3 | 1.551 |
| C16:C10 | 1.391 |

| angle | value (degrees) |
| --- | --- |
| C1-C2-C3 | 179.4 |
| C2-C3-C4 | 113.6 |
| C2-C3-C9 | 116.6 |
| C4-C3-C9 | 104.4 |
| C3-C4-O5 | 128.0 |
| C3-C4-N6 | 106.3 |
| O5-C4-N6 | 125.7 |
| C4-N6-C7 | 115.0 |
| N6-C7-O8 | 125.2 |
| N6-C7-C9 | 107.4 |
| O8-C7-C9 | 127.4 |
| C7-C9-C10 | 110.2 |
| C7-C9-C3 | 103.3 |
| C10-C9-C3 | 114.7 |

### CC(=O)Oc1ccc(C=O)[nH]1

| bond | length (Å) |
| --- | --- |
| C1-C2 | 1.495 |
| C2=O3 | 1.201 |
| C2-O4 | 1.362 |
| O4-C5 | 1.366 |
| C5:C6 | 1.380 |
| C6:C7 | 1.410 |
| C7:C8 | 1.384 |
| C8-C9 | 1.442 |
| C9=O10 | 1.218 |
| C8:N11 | 1.374 |
| N11:C5 | 1.351 |

| angle | value (degrees) |
| --- | --- |
| C1-C2-O3 | 126.2 |
| C1-C2-O4 | 109.8 |
| O3-C2-O4 | 124.1 |
| C2-O4-C5 | 121.9 |
| O4-C5-C6 | 124.3 |
| O4-C5-N11 | 125.7 |
| C6-C5-N11 | 110.1 |
| C5-C6-C7 | 105.9 |
| C6-C7-C8 | 107.7 |
| C7-C8-C9 | 131.2 |
| C7-C8-N11 | 108.0 |
| C9-C8-N11 | 120.8 |
| C8-C9-O10 | 123.6 |
| C8-N11-C5 | 108.3 |